Isomers (computed, isolated molecules, 298.15 K)

C9H11F2NO2 (±3 kJ/mol):

{"isomer": "COc1nccc(CCO)c1C(F)F", "relative_enthalpy_kj_per_mol": 0}
{"isomer": "FC(F)COCOCc1ccncc1", "relative_enthalpy_kj_per_mol": 56}

C4H4N2OS (±0.8 kJ/mol):

{"isomer": "N#C/C=N\\C(=O)CS", "relative_enthalpy_kj_per_mol": 1}
{"isomer": "N#C/C=N/C(=O)CS", "relative_enthalpy_kj_per_mol": 0}

C15H19N4O2P (±4 kJ/mol):

{"isomer": "C#CCC(=O)Nc1cnc2c(n1)[C@H]1OCC[C@H](P(C)C)[C@H]1N2", "relative_enthalpy_kj_per_mol": 68}
{"isomer": "CCOc1cccc(N(C(=O)c2nncc(C)n2)P(C)C)c1", "relative_enthalpy_kj_per_mol": 0}

C3H7N3O (±1.4 kJ/mol):

{"isomer": "CC(=O)N/C=N/N", "relative_enthalpy_kj_per_mol": 82}
{"isomer": "N=C(CN)C(N)=O", "relative_enthalpy_kj_per_mol": 0}
{"isomer": "NC/N=C/C(N)=O", "relative_enthalpy_kj_per_mol": 30}
{"isomer": "[N-]=[N+]=NCCCO", "relative_enthalpy_kj_per_mol": 218}
{"isomer": "CO[C@H](C)N=[N+]=[N-]", "relative_enthalpy_kj_per_mol": 227}

C12H16N6O5 (±1.4 kJ/mol):

{"isomer": "C=C(NC(C)=O)OC(=O)[C@H]1[C@@H](C=O)C[C@@H]1N(CO)c1nn[nH]n1", "relative_enthalpy_kj_per_mol": 3}
{"isomer": "C=C(NC(C)=O)OC(=O)[C@@H]1[C@@H](C=O)C[C@H]1N(CO)c1nn[nH]n1", "relative_enthalpy_kj_per_mol": 4}
{"isomer": "C=C(NC(C)=O)OC(=O)[C@H]1[C@@H](C=O)C[C@H]1N(CO)c1nn[nH]n1", "relative_enthalpy_kj_per_mol": 6}
{"isomer": "C=C(NC(C)=O)OC(=O)[C@H]1[C@H](C=O)C[C@H]1N(CO)c1nn[nH]n1", "relative_enthalpy_kj_per_mol": 0}

C15H23NO3 (±1.2 kJ/mol):

{"isomer": "OCCc1ccc(N[C@H](CO)[C@@H]2CCCOC2)cc1", "relative_enthalpy_kj_per_mol": 3}
{"isomer": "OCCc1ccc(N[C@H](CO)[C@H]2CCCOC2)cc1", "relative_enthalpy_kj_per_mol": 0}